Calculated deprotonation enthalpies of C1CC2CCC2CN1 (gas phase, 298.15 K, ±1.9 kJ/mol)

{"ion_formed": "C1CC2CCC2C[N-]1", "atom": "N", "deprotonation_enthalpy_kj_per_mol": 1628.2}